Proton affinity by substituent (calculated, isolated molecules, 298.15 K, machine-learned potential, ±2 kJ/mol)

{"substituent": "cyanomethyl", "molecule": "N#CCCC(=S)OCB(O)O", "product": "N#CCCC(=S)[OH+]CB(O)O", "proton_affinity_kj_per_mol": 758.6}
{"substituent": "2-hydroxyethyl", "molecule": "OCCCC(=S)OCB(O)O", "product": "OCCCC(=S)[OH+]CB(O)O", "proton_affinity_kj_per_mol": 801.0}
{"substituent": "carboxy", "molecule": "O=C(O)CC(=S)OCB(O)O", "product": "O=C(O)CC(=S)[OH+]CB(O)O", "proton_affinity_kj_per_mol": 746.0}
{"substituent": "trimethylsilyl", "molecule": "C[Si](C)(C)CC(=S)OCB(O)O", "product": "C[Si](C)(C)CC(=S)[OH+]CB(O)O", "proton_affinity_kj_per_mol": 795.7}
{"substituent": "dimethylphosphino", "molecule": "CP(C)CC(=S)OCB(O)O", "product": "CP(C)CC(=S)[OH+]CB(O)O", "proton_affinity_kj_per_mol": 800.0}
{"substituent": "bromo", "molecule": "OB(O)COC(=S)CBr", "product": "OB(O)C[OH+]C(=S)CBr", "proton_affinity_kj_per_mol": 763.2}
{"substituent": "H", "molecule": "CC(=S)OCB(O)O", "product": "CC(=S)[OH+]CB(O)O", "proton_affinity_kj_per_mol": 771.2}